## Bond lengths and angles of CC(C)[C@@H]1C[C@@H]2CC[C@H](NC(=O)c3cnnc(N)c3)[C@@H]2N1, computed (gas phase, atoms numbered as in the SMILES, hydrogens last)

bond: length (Å)
C1-C2: 1.524
C2-C3: 1.524
C2-C4: 1.523
C4-C5: 1.524
C5-C6: 1.530
C6-C7: 1.536
C7-C8: 1.530
C8-C9: 1.528
C9-N10: 1.448
N10-C11: 1.349
C11=O12: 1.222
C11-C13: 1.503
C13:C14: 1.403
C14:N15: 1.324
N15:N16: 1.332
N16:C17: 1.334
C17-N18: 1.376
C17:C19: 1.403
C9-C20: 1.546
C20-N21: 1.465
N21-C4: 1.471
C20-C6: 1.554
C19:C13: 1.370

angle: value (degrees)
C1-C2-C3: 110.4
C1-C2-C4: 111.2
C3-C2-C4: 110.7
C2-C4-C5: 115.1
C2-C4-N21: 111.8
C5-C4-N21: 101.6
C4-C5-C6: 104.0
C5-C6-C7: 117.2
C5-C6-C20: 104.2
C7-C6-C20: 106.1
C6-C7-C8: 104.4
C7-C8-C9: 103.6
C8-C9-N10: 111.9
C8-C9-C20: 102.7